# Electron affinities of radicals (computed, gas phase, 298.15 K, machine-learned potential, ±2 kJ/mol)

radical: anion; electron affinity (kJ/mol)
CN(C)COC(=O)NCC[NH]: CN(C)COC(=O)NCC[NH-]; 132.7
[NH]CCC(=N)CCl: N=C(CCl)CC[NH-]; 133.7
CNC(=O)[CH]c1cccs1: CNC(=O)[CH-]c1cccs1; 170.6
O=C([CH]O)c1cccc([N+](=O)[O-])c1: O=C([CH-]O)c1cccc([N+](=O)[O-])c1; 213.6
CN(C)COC(=O)[N]CCN: CN(C)COC(=O)[N-]CCN; 268.8
C[N]C(=O)Cc1cccs1: C[N-]C(=O)Cc1cccs1; 269.4
[O]CC(=O)c1cccc([N+](=O)[O-])c1: O=C(C[O-])c1cccc([N+](=O)[O-])c1; 280.9
[O]B(O)C1CCC(Br)CC1: [O-]B(O)C1CCC(Br)CC1; 319.8